Electron affinities of radicals, computed (gas phase, 298.15 K, ±0.02 eV):

radical,anion,electron affinity (eV)
[NH]Cc1cocc1CN,[NH-]Cc1cocc1CN,1.296
O=S1(=O)[CH]CC=C1[SiH3],O=S1(=O)[CH-]CC=C1[SiH3],1.964
C[Si](C)(C)c1ccccc1[CH]C(=O)C1(O)CS1,C[Si](C)(C)c1ccccc1[CH-]C(=O)C1(O)CS1,2.704
[C]#Cc1cnc(C=C)nc1,[C-]#Cc1cnc(C=C)nc1,3.624
CP(C)[CH]C(=O)C(F)(F)F,CP(C)[CH-]C(=O)C(F)(F)F,2.713
FC(F)(F)c1ccc2cccc([S])c2c1,FC(F)(F)c1ccc2cccc([S-])c2c1,2.785
C[C](CCN(C)C)C(=O)O,C[C-](CCN(C)C)C(=O)O,1.557
CC(CCN(C)C)C([O])=O,CC(CCN(C)C)C(=O)[O-],3.391